Calculated geometry (isolated molecules, Å, at the energy minimum)

38
C14H16ClN3O3S
O 4.618 0.234 0.092
H -0.306 -1.387 -3.865
C -0.034 -0.821 1.823
S 3.334 -0.114 0.626
C -0.226 -1.720 -2.831
H -0.782 -2.649 -2.718
H -2.852 -1.243 -2.113
N -1.327 -2.708 1.092
H 0.824 -1.929 -2.620
C -2.247 -0.343 -2.219
C -0.789 -0.660 -1.889
H -0.211 0.260 -2.001
H -2.642 0.416 -1.544
H -2.331 0.018 -3.243
H 2.061 0.069 -1.348
C 2.115 0.676 -0.441
C -0.727 -2.009 2.037
C 3.104 -1.847 0.374
H -2.757 4.736 2.225
N -2.013 1.705 1.176
H 3.316 -2.084 -0.665
C 0.772 0.870 0.196
O -1.126 3.734 1.405
H 2.581 1.628 -0.690
H 0.470 -0.308 2.629
C -2.956 2.561 1.719
N -1.305 -2.239 -0.156
C 0.341 2.111 0.469
C -0.002 -0.351 0.528
H 3.828 -2.331 1.027
H 0.982 2.957 0.260
Cl -0.814 -2.659 3.632
O 3.004 0.197 1.986
C -2.411 3.790 1.856
C -0.958 2.444 1.017
H -3.948 2.231 1.967
C -0.680 -1.101 -0.449
H 2.093 -2.133 0.654
SMILES: CC(C)c1nnc(Cl)cc1/C(=C\c1ncco1)CS(C)(=O)=O

33
C9H20N2S2
H -3.595 1.126 0.552
H -1.535 0.215 -2.444
N 3.525 0.261 -0.246
S -0.465 -2.140 0.186
S 0.976 0.600 -1.339
H 0.866 -3.254 1.882
H -0.383 -0.466 1.874
H 1.894 0.331 1.649
C 2.229 -0.354 -0.351
H -0.755 -2.824 2.481
H 3.449 1.146 0.239
C -2.589 0.788 0.800
C 1.617 -0.532 1.035
H 2.348 -1.309 -0.859
H -3.177 0.434 -1.833
H 0.065 1.514 0.674
H 3.479 0.859 -2.170
H 2.023 -1.419 1.516
C -2.170 0.108 -1.567
H -1.044 2.610 -1.693
H -2.239 1.375 1.652
C -1.667 0.968 -0.407
H -1.409 3.097 -0.035
H -2.648 -0.259 1.096
H -2.721 2.704 -1.151
N 4.161 0.532 -1.488
H 4.549 -0.338 -1.827
C -0.223 0.667 0.043
C -0.188 -3.187 1.626
H -0.546 -4.179 1.361
C -1.709 2.434 -0.848
H -2.217 -0.946 -1.305
C 0.100 -0.565 0.899
SMILES: CS[C@H]1C[C@H](NN)S[C@H]1C(C)(C)C

33
C9H20N2S2
C 1.130 -1.043 3.065
H 1.395 -0.028 0.481
C -1.388 -1.782 -0.408
H 1.973 1.966 0.214
H 1.823 1.430 -2.861
H -2.453 -1.106 1.172
H 1.856 3.193 -1.044
H 0.983 -0.949 4.139
H 2.120 -0.669 2.810
C -0.468 0.746 -0.322
H 0.341 -2.448 0.712
C 1.273 2.530 -0.402
H 0.687 -1.819 -0.896
S -0.142 -0.043 2.274
H -1.448 -2.613 2.341
N -1.932 -3.020 1.545
N -2.362 -1.979 0.664
C -0.530 2.498 -2.103
C 0.332 -0.263 0.530
C 0.394 1.619 -1.261
H 1.050 -2.092 2.787
H 0.661 0.102 -2.787
H 0.665 3.148 0.259
C 1.269 0.778 -2.187
H 0.059 3.180 -2.717
H -2.764 -3.477 1.891
H 1.997 0.187 -1.630
H -1.151 1.898 -2.768
H -1.186 3.096 -1.467
H -1.002 1.436 0.336
C 0.078 -1.669 -0.002
S -1.742 -0.216 -1.237
H -1.517 -2.588 -1.129
SMILES: CS[C@H]1C[C@@H](NN)S[C@@H]1C(C)(C)C